Molecules in contact (calculated, isolated molecules, best geometry found, against the relaxed molecules far apart, ±0.4 kJ/mol)

{"pair": "PCC1CCC1 with CN(C)C (trimethylamine)", "energy_gained_on_contact_kj_per_mol": 14, "closest_contact": "H···H 2.42 Å"}
{"pair": "O=C=C/C=C/F with C1CO1 (ethylene oxide)", "energy_gained_on_contact_kj_per_mol": 21, "closest_contact": "H···O 2.31 Å"}

16
O=C=C/C=C/F and C1CO1, energy gained on contact 21 kJ/mol
O 0.81 2.16 0.04
C 0.34 1.45 0.83
C -0.17 0.71 1.79
C -0.74 -0.61 1.59
C -1.24 -1.32 2.60
F -1.76 -2.54 2.39
H -0.14 1.16 2.77
H -0.76 -1.02 0.59
H -1.28 -1.02 3.63
C 1.33 -0.18 -2.13
C 0.13 0.52 -2.59
O 0.09 -0.36 -1.46
H 1.68 -1.05 -2.67
H 2.08 0.37 -1.57
H 0.02 1.56 -2.35
H -0.39 0.15 -3.46